Computed conformers (gas phase, atoms numbered as in the SMILES, hydrogens last, machine-learned potential, ±0.4 kJ/mol):

O=C(O)c1ccc2c(F)c[nH]c2c1

conformer: shape, relative energy (kJ/mol)
- 1: O1-C2-O3-H14 0°; O1-C2-C4-C5 180°, 0.00
- 2: O1-C2-O3-H14 0°; O1-C2-C4-C5 -1°, 0.63
- 3: O1-C2-O3-H14 -173°; O1-C2-C4-C5 -161°, 23.94
- 4: O1-C2-O3-H14 -170°; O1-C2-C4-C5 23°, 28.32

O=C(O)c1ccc2c(S)c[nH]c2c1

- 1: O1-C2-O3-H14 0°; O1-C2-C4-C5 179°; C7-C8-S9-H17 78°, 0.00
- 2: O1-C2-O3-H14 0°; O1-C2-C4-C5 -1°; C7-C8-S9-H17 -78°, 0.71
- 3: O1-C2-O3-H14 0°; O1-C2-C4-C5 179°; C7-C8-S9-H17 176°, 10.05
- 4: O1-C2-O3-H14 173°; O1-C2-C4-C5 162°; C7-C8-S9-H17 -78°, 23.58

O=Cc1c[nH]c2cc(C(F)(F)F)ccc12

- 1: O1-C2-C3-C4 -180°; C7-C8-C9-F10 123°, 0.00
- 2: O1-C2-C3-C4 0°; C7-C8-C9-F10 118°, 6.52

O=Cc1c[nH]c2cc(Cc3ccccc3)ccc12

- 1: O1-C2-C3-C4 -180°; C7-C8-C9-C10 -8°; C8-C9-C10-C11 93°, 0.00
- 2: O1-C2-C3-C4 -179°; C7-C8-C9-C10 58°; C8-C9-C10-C11 60°, 1.54
- 3: O1-C2-C3-C4 -180°; C7-C8-C9-C10 -113°; C8-C9-C10-C11 -129°, 1.64
- 4: O1-C2-C3-C4 180°; C7-C8-C9-C10 -104°; C8-C9-C10-C11 23°, 2.04
- 5: O1-C2-C3-C4 1°; C7-C8-C9-C10 34°; C8-C9-C10-C11 69°, 6.99

O=Cc1c[nH]c2cc(F)ccc12

- 1: O1-C2-C3-C4 180°, 0.00
- 2: O1-C2-C3-C4 1°, 7.46

O=Cc1c[nH]c2cc([N+](=O)[O-])ccc12

- 1: O1-C2-C3-C4 -180°; C7-C8-N9-O10 0°, 0.00
- 2: O1-C2-C3-C4 -1°; C7-C8-N9-O10 180°, 6.58